**Vibrations (calculated, gas phase, harmonic)**

**SC/C=N/CBr, C3H6BrNS**

Harmonic vibrations (cm^-1): 33, 104, 115, 242, 283, 328, 385, 540, 649, 725, 805, 935, 940, 1020, 1084, 1106, 1205, 1234, 1263, 1280, 1389, 1469, 1501, 1707, 2702, 3036, 3053, 3078, 3153, 3166
Zero-point energy: 230 kJ/mol
Entropy at 298.15 K (vibrations below 60 cm^-1 counted as 60): 375.3 J/(mol K)
Rotational constants (GHz): 4.309, 0.626, 0.561

**SC/C=N\CBr, C3H6BrNS**

Harmonic vibrations (cm^-1): 63, 93, 153, 247, 279, 315, 469, 571, 642, 726, 810, 893, 945, 995, 1027, 1090, 1201, 1229, 1257, 1280, 1413, 1467, 1513, 1699, 2698, 3073, 3086, 3124, 3153, 3182
Zero-point energy: 231 kJ/mol
Entropy at 298.15 K (vibrations below 60 cm^-1 counted as 60): 370.4 J/(mol K)
Rotational constants (GHz): 2.797, 1.084, 0.832

**SC/C=N/CCl, C3H6ClNS**

Harmonic vibrations (cm^-1): 36, 113, 121, 240, 284, 367, 405, 544, 708, 768, 807, 940, 982, 1028, 1084, 1110, 1216, 1240, 1265, 1327, 1390, 1468, 1505, 1713, 2703, 3035, 3043, 3077, 3148, 3152
Zero-point energy: 232 kJ/mol
Entropy at 298.15 K (vibrations below 60 cm^-1 counted as 60): 365.1 J/(mol K)
Rotational constants (GHz): 5.416, 0.856, 0.766

**SC/C=N\CCl, C3H6ClNS**

Harmonic vibrations (cm^-1): 68, 96, 169, 252, 286, 336, 495, 596, 692, 754, 813, 897, 988, 1005, 1028, 1090, 1211, 1235, 1258, 1323, 1413, 1469, 1519, 1704, 2704, 3073, 3079, 3124, 3155, 3173
Zero-point energy: 233 kJ/mol
Entropy at 298.15 K (vibrations below 60 cm^-1 counted as 60): 359.7 J/(mol K)
Rotational constants (GHz): 3.501, 1.452, 1.115

**SC/C=N\Cc1ccccc1, C9H11NS**

Harmonic vibrations (cm^-1): 42, 50, 92, 121, 198, 240, 278, 337, 344, 408, 468, 482, 558, 627, 641, 708, 714, 753, 810, 822, 864, 905, 925, 980, 992, 1002, 1008, 1018, 1027, 1050, 1082, 1105, 1174, 1199, 1210, 1222, 1248, 1256, 1324, 1349, 1369, 1409, 1472, 1486, 1518, 1532, 1631, 1652, 1702, 2688, 3031, 3076, 3083, 3109, 3150, 3166, 3182, 3191, 3199, 3209
Zero-point energy: 469 kJ/mol
Entropy at 298.15 K (vibrations below 60 cm^-1 counted as 60): 426.0 J/(mol K)
Rotational constants (GHz): 1.350, 0.780, 0.625